Geometry and vibrations (computed, isolated molecules, Å, at the energy minimum):

**C/C(=C\c1ccc(C)cc1)c1ccco1, C14H14O**

29
C/C(=C\c1ccc(C)cc1)c1ccco1 C14H14O
C 0.224 1.085 4.038
H 0.262 2.611 5.697
C 0.116 3.268 3.632
H 0.044 1.911 0.183
H 0.073 4.340 3.591
C 0.020 0.835 0.310
C 0.098 0.363 1.570
H 0.471 -1.696 1.087
H -1.472 -2.698 -2.336
C 0.186 -1.089 1.942
H 0.433 -2.970 -4.650
H -0.765 -1.462 2.327
H 0.932 -1.230 2.724
H 1.075 0.223 -4.135
C -0.872 -1.800 -2.264
C 0.210 2.378 4.649
O 0.069 2.627 2.435
H 1.168 1.449 -2.006
C -0.184 -1.344 -3.389
H -1.237 -2.474 -4.883
C -0.815 -1.114 -1.058
C 0.547 -0.163 -3.272
H 0.076 -1.479 -5.517
H 0.284 0.133 4.534
H -1.390 -1.473 -0.216
C 0.138 1.288 2.691
C 0.601 0.529 -2.070
C -0.061 0.058 -0.932
C -0.232 -2.106 -4.682

Harmonic vibrations (cm^-1): 12, 40, 48, 62, 99, 143, 169, 202, 231, 295, 322, 347, 392, 419, 458, 491, 519, 530, 604, 647, 684, 708, 731, 745, 778, 810, 829, 854, 856, 876, 899, 900, 931, 969, 986, 990, 1008, 1037, 1040, 1064, 1064, 1100, 1118, 1133, 1193, 1203, 1233, 1246, 1257, 1295, 1322, 1344, 1381, 1412, 1417, 1436, 1444, 1494, 1496, 1501, 1505, 1531, 1554, 1607, 1614, 1662, 1684, 3037, 3038, 3099, 3104, 3127, 3145, 3166, 3168, 3170, 3184, 3200, 3261, 3272, 3293
Zero-point energy: 629.4 kJ/mol
Entropy at 298.15 K (vibrations below 60 cm^-1 counted as 60): 492.5 J/(mol K)
Rotational constants (GHz): 2.235, 0.242, 0.224

**CN(C)CSc1nnns1, C4H8N4S2**

18
CN(C)CSc1nnns1 C4H8N4S2
N -1.798 -0.787 1.284
S -0.654 -1.167 -1.157
H 1.505 1.348 -2.432
H 0.172 1.077 1.499
H 2.646 1.554 -1.098
C -0.558 0.710 -0.972
S -1.697 -3.236 0.771
N -2.348 -1.461 2.326
H 1.873 1.452 1.161
H 1.264 -0.199 0.932
C 1.012 0.867 0.843
H -1.370 0.962 -0.296
H -0.770 1.056 -1.980
C 1.774 0.998 -1.437
C -1.389 -1.612 0.345
N -2.380 -2.729 2.230
H 2.044 -0.065 -1.498
N 0.675 1.232 -0.521

Harmonic vibrations (cm^-1): 34, 60, 100, 180, 184, 234, 243, 257, 289, 398, 442, 450, 474, 556, 592, 623, 648, 713, 845, 921, 931, 1032, 1077, 1092, 1110, 1123, 1176, 1184, 1281, 1295, 1351, 1369, 1371, 1446, 1456, 1483, 1487, 1501, 1510, 1527, 2970, 2974, 3083, 3089, 3093, 3130, 3148, 3168
Zero-point energy: 351.1 kJ/mol
Entropy at 298.15 K (vibrations below 60 cm^-1 counted as 60): 427.4 J/(mol K)
Rotational constants (GHz): 2.249, 0.591, 0.520

**CN(C)/C=C/C=C/C=C/Br, C8H12BrN**

22
CN(C)/C=C/C=C/C=C/Br C8H12BrN
H 1.799 -0.465 0.647
H 3.518 -1.826 -0.405
H -3.429 2.195 0.251
H -3.077 0.474 -0.015
H -2.714 0.794 2.725
C 1.163 -0.542 -0.230
H -0.761 0.053 -1.037
C -2.154 1.686 2.421
H 0.169 0.853 1.779
C 1.616 -1.250 -1.285
H -1.329 1.829 3.116
H -2.813 2.549 2.487
H 2.807 -2.743 -3.258
Br 5.029 -3.469 -2.331
N -1.633 1.575 1.074
C 3.355 -2.611 -2.338
C -0.492 0.824 0.921
C -2.639 1.478 0.042
C -0.114 0.123 -0.172
C 2.902 -1.910 -1.293
H 0.999 -1.337 -2.173
H -2.201 1.719 -0.925

Harmonic vibrations (cm^-1): 30, 42, 74, 110, 138, 164, 214, 221, 229, 238, 302, 333, 395, 420, 451, 510, 611, 763, 763, 821, 868, 882, 926, 958, 1007, 1086, 1113, 1127, 1132, 1166, 1169, 1196, 1220, 1291, 1302, 1317, 1327, 1389, 1397, 1449, 1473, 1492, 1498, 1515, 1528, 1616, 1668, 1688, 2981, 2988, 3088, 3090, 3131, 3134, 3137, 3149, 3158, 3165, 3184, 3216
Zero-point energy: 478.8 kJ/mol
Entropy at 298.15 K (vibrations below 60 cm^-1 counted as 60): 465.6 J/(mol K)
Rotational constants (GHz): 6.286, 0.170, 0.166

**O/C(=C/c1ccccc1)C(F)(F)F, C9H7F3O**

20
O/C(=C/c1ccccc1)C(F)(F)F C9H7F3O
H 1.434 1.964 0.011
F -2.413 2.197 1.952
C 0.603 1.319 0.273
C 0.566 -0.004 -0.367
F -1.378 0.480 2.734
C 0.569 -2.488 -1.660
H 1.137 0.795 -2.275
C 0.885 -1.333 -2.367
C -0.248 1.843 1.158
C 0.271 -2.404 -0.305
H -0.772 3.448 2.054
H 0.065 -1.123 1.399
H 0.565 -3.447 -2.158
H 1.128 -1.389 -3.419
C -1.540 1.220 1.630
H 0.042 -3.299 0.256
O 0.041 3.035 1.754
F -2.123 0.462 0.713
C 0.275 -1.173 0.340
C 0.891 -0.103 -1.723

Harmonic vibrations (cm^-1): 38, 52, 87, 123, 201, 240, 292, 333, 362, 373, 412, 451, 499, 501, 553, 618, 634, 657, 668, 708, 758, 791, 861, 874, 884, 941, 991, 1007, 1018, 1052, 1100, 1144, 1168, 1174, 1204, 1219, 1240, 1260, 1322, 1325, 1361, 1440, 1482, 1535, 1626, 1653, 1739, 3165, 3177, 3186, 3195, 3203, 3211, 3829
Zero-point energy: 376.5 kJ/mol
Entropy at 298.15 K (vibrations below 60 cm^-1 counted as 60): 437.4 J/(mol K)
Rotational constants (GHz): 1.700, 0.495, 0.436

**O/C(=C\c1ccccc1)C(F)(F)F, C9H7F3O**

20
O/C(=C\c1ccccc1)C(F)(F)F C9H7F3O
F -2.483 1.304 3.171
F -1.593 3.088 2.365
C 0.468 -0.286 -0.097
C 0.111 0.434 1.134
H -1.820 0.784 -0.383
C -1.057 1.055 1.330
O -2.091 1.154 0.463
H 2.474 0.474 -0.115
F -0.390 1.700 3.490
C 1.756 -0.154 -0.625
H 3.113 -0.693 -2.191
C 1.194 -1.619 -2.455
C -1.379 1.792 2.600
C -0.443 -1.119 -0.758
H 0.853 0.514 1.914
H 1.474 -2.129 -3.365
C 2.115 -0.811 -1.794
H -0.797 -2.419 -2.424
C -0.083 -1.776 -1.930
H -1.422 -1.292 -0.329

Harmonic vibrations (cm^-1): 39, 56, 76, 112, 202, 227, 280, 303, 386, 407, 435, 452, 499, 548, 559, 606, 627, 692, 712, 721, 763, 832, 846, 865, 872, 946, 996, 1010, 1018, 1050, 1085, 1103, 1175, 1195, 1202, 1219, 1234, 1279, 1315, 1345, 1368, 1450, 1484, 1533, 1624, 1651, 1734, 3171, 3181, 3192, 3201, 3212, 3216, 3777
Zero-point energy: 377.3 kJ/mol
Entropy at 298.15 K (vibrations below 60 cm^-1 counted as 60): 439.4 J/(mol K)
Rotational constants (GHz): 2.182, 0.376, 0.348

**Nc1ccc(C(=O)O)cc1, C7H7NO2**

17
Nc1ccc(C(=O)O)cc1 C7H7NO2
N -2.591 -0.405 1.620
C -0.061 1.230 -0.494
H 3.792 -0.191 -1.817
C 0.718 -0.967 0.105
O 3.040 -0.492 -1.293
C 0.925 0.245 -0.554
C 2.153 0.529 -1.317
O 2.380 1.554 -1.912
C -1.442 -0.204 0.870
H 1.476 -1.734 0.061
H 0.108 2.166 -1.007
H -2.838 -1.365 1.783
H -1.989 1.783 0.257
C -1.231 1.013 0.210
H -3.381 0.159 1.359
C -0.453 -1.190 0.809
H -0.606 -2.131 1.320

Harmonic vibrations (cm^-1): 71, 106, 191, 278, 328, 352, 379, 418, 493, 506, 554, 592, 605, 647, 712, 742, 786, 834, 848, 860, 977, 992, 1031, 1084, 1114, 1144, 1189, 1227, 1320, 1339, 1360, 1392, 1473, 1561, 1630, 1655, 1673, 1790, 3179, 3180, 3211, 3219, 3581, 3688, 3783
Zero-point energy: 347.5 kJ/mol
Entropy at 298.15 K (vibrations below 60 cm^-1 counted as 60): 380.0 J/(mol K)
Rotational constants (GHz): 3.865, 0.798, 0.662